Reaction energies (computed, gas phase, 298.15 K, from a machine-learned potential, ±2 kJ/mol)

reaction	type	ΔH (kJ/mol)
COCCO[SiH2]S(C)(=O)=O + C (methane) → CCOC + CO[SiH2]S(C)(=O)=O	exchange of groups with methane	26.6
COCCO[SiH3] + ClCl (chlorine) → COC(Cl)CO[SiH3] + Cl (hydrogen chloride)	chlorination of a saturated carbon	-143.1
COC[SiH2]OC + ClCl (chlorine) → COC[SiH2]OCCl + Cl (hydrogen chloride)	chlorination of a saturated carbon	-132.4
COC[SiH2]OCCC(C)=O + NO (hydroxylamine) → COC[SiH2]OCCC(C)=NO + O (water)	oxime formation	-37.7